# Geometry and vibrations, computed (isolated molecules, Å, at the energy minimum)

## O=[N+]([O-])[C@@]1(Cl)C[C@H](C(F)(F)F)NCCCS1, C7H10ClF3N2O2S

26
O=[N+]([O-])[C@@]1(Cl)C[C@H](C(F)(F)F)NCCCS1
S 0.468 1.257 2.008
H -2.297 2.202 -0.354
O -1.072 -1.065 2.858
H -1.576 -0.414 -1.372
F 1.593 -0.129 -2.585
C -1.247 2.155 -0.053
H 2.015 -0.033 -0.095
Cl 2.233 -0.795 2.716
H -0.619 1.596 -2.050
H 0.600 1.419 -0.809
F -0.005 -1.455 -3.154
F 1.783 -2.249 -2.243
N -0.229 -1.455 2.079
H -0.177 -2.067 -0.652
C 0.264 -1.089 -0.843
N -0.800 -0.121 -0.797
C 0.921 -1.227 -2.215
H -0.856 3.173 -0.086
C 1.347 -0.838 0.207
C -1.195 1.605 1.365
C -0.460 1.284 -1.015
O -0.135 -2.585 1.631
H -1.576 2.335 2.079
H -1.790 0.705 1.472
C 0.866 -0.465 1.615
H 1.944 -1.742 0.291

Frequencies (harmonic, cm-1): 52, 55, 77, 113, 122, 168, 174, 188, 210, 227, 238, 264, 290, 300, 326, 351, 360, 432, 442, 508, 531, 550, 596, 623, 664, 676, 689, 721, 768, 772, 812, 867, 881, 909, 924, 974, 1020, 1030, 1081, 1098, 1134, 1170, 1199, 1212, 1230, 1242, 1280, 1304, 1316, 1322, 1352, 1366, 1381, 1393, 1415, 1430, 1457, 1479, 1488, 1504, 1526, 1623, 3031, 3043, 3076, 3083, 3085, 3094, 3121, 3142, 3161, 3571
Zero-point energy: 117.7 kcal/mol
Entropy at 298.15 K (vibrations below 60 cm^-1 counted as 60): 517.3 J/(mol K)
Rotational constants (GHz): 0.601, 0.349, 0.286

## CS[C@@H](NC(=O)c1ccccc1)C(C)(C)C, C13H19NOS

35
CS[C@@H](NC(=O)c1ccccc1)C(C)(C)C
H -4.470 2.435 -2.452
H 1.305 1.297 2.506
H -2.237 -1.248 -0.026
H 3.989 -0.997 1.211
C -3.976 1.628 -1.929
C -2.673 1.791 -1.478
H -4.539 -1.528 -0.830
H 3.651 0.664 1.699
H 0.002 0.109 2.437
S 2.480 -0.906 -1.131
H 1.316 -0.093 3.600
H 2.555 -0.215 -3.385
C -4.648 0.430 -1.704
H 3.583 -0.635 2.893
C 1.541 -0.047 0.170
C -2.026 0.751 -0.812
C 3.367 -0.378 1.855
H 2.508 1.196 -2.307
C -0.618 0.994 -0.366
C 1.879 -0.581 1.576
C -4.014 -0.603 -1.023
C 1.521 -2.059 1.712
N 0.127 -0.122 -0.129
H -0.223 -1.007 -0.454
H 1.022 0.277 -2.645
H 1.801 1.011 0.129
H -5.664 0.306 -2.051
H 2.075 -2.675 1.002
H 0.454 -2.224 1.553
O -0.177 2.124 -0.227
H 1.761 -2.405 2.718
C 1.074 0.234 2.589
H -2.137 2.716 -1.628
C 2.097 0.207 -2.494
C -2.706 -0.445 -0.580

Frequencies (harmonic, cm-1): 21, 30, 45, 56, 80, 96, 143, 163, 170, 209, 229, 249, 261, 266, 270, 303, 325, 366, 379, 410, 410, 418, 454, 508, 531, 573, 625, 666, 701, 718, 740, 762, 803, 812, 864, 903, 939, 947, 953, 957, 965, 979, 992, 996, 1013, 1017, 1043, 1051, 1056, 1093, 1102, 1164, 1175, 1200, 1211, 1259, 1269, 1288, 1312, 1330, 1352, 1359, 1370, 1402, 1406, 1433, 1474, 1480, 1484, 1488, 1491, 1492, 1509, 1512, 1516, 1525, 1542, 1629, 1652, 1727, 3028, 3031, 3035, 3046, 3083, 3101, 3103, 3110, 3112, 3118, 3124, 3135, 3150, 3177, 3187, 3197, 3207, 3214, 3628
Zero-point energy: 186.6 kcal/mol
Entropy at 298.15 K (vibrations below 60 cm^-1 counted as 60): 558.6 J/(mol K)
Rotational constants (GHz): 0.855, 0.260, 0.241

## CC(C)CS(=O)(=O)[C@@H]1COCO[C@@H]2NCCC[C@]2(CO)C1, C14H27NO5S

48
CC(C)CS(=O)(=O)[C@@H]1COCO[C@@H]2NCCC[C@]2(CO)C1
N 3.780 0.446 -0.934
H 0.365 -0.446 2.305
C 2.469 0.591 -0.351
H 3.920 -2.166 -1.698
C -2.747 0.253 0.404
C -4.923 -0.922 0.973
H -0.103 -1.671 0.154
H 2.614 1.045 0.633
C -4.237 0.413 0.707
O -0.093 2.196 0.281
H 3.112 -1.921 -3.244
O -2.211 0.397 2.957
H -5.987 -0.765 1.146
C 1.859 -1.541 -1.538
C 0.304 -0.658 0.135
C -0.109 0.024 1.439
H 1.143 1.730 1.870
H -0.558 1.964 2.248
H -4.324 1.039 1.597
C -4.893 1.132 -0.467
S -1.832 -0.369 1.800
C 3.758 -0.113 -2.293
C 0.128 1.535 1.519
H 4.242 -1.071 0.294
H 4.780 -0.103 -2.670
H 0.745 3.245 -1.190
O -1.934 -1.802 1.841
H 4.241 1.346 -0.935
C 2.495 -1.551 0.939
H 3.142 0.499 -2.960
H -5.953 1.288 -0.270
H 2.387 -0.976 1.868
H 1.130 -1.074 -2.206
O 3.857 -1.850 0.721
H -4.805 0.540 -1.379
H 1.526 -2.567 -1.370
H -4.433 2.104 -0.647
C 3.218 -1.529 -2.232
C 1.061 2.528 -0.440
H -4.814 -1.585 0.113
H 1.979 -2.502 1.084
H -4.504 -1.430 1.839
C 1.801 -0.785 -0.196
O 1.649 1.468 -1.135
H -2.293 1.213 0.155
H 1.795 2.977 0.243
H -2.579 -0.445 -0.418
H -0.171 -0.129 -0.690

Frequencies (harmonic, cm-1): 32, 32, 38, 76, 102, 105, 124, 140, 147, 174, 186, 212, 231, 236, 248, 258, 272, 288, 301, 312, 331, 339, 366, 372, 383, 407, 422, 455, 474, 496, 504, 520, 545, 570, 620, 640, 656, 670, 730, 756, 792, 810, 841, 852, 877, 878, 897, 909, 927, 940, 961, 977, 982, 990, 1002, 1017, 1035, 1060, 1086, 1088, 1098, 1101, 1113, 1144, 1146, 1156, 1160, 1179, 1184, 1191, 1202, 1210, 1229, 1235, 1243, 1271, 1275, 1292, 1306, 1317, 1329, 1345, 1350, 1356, 1368, 1371, 1378, 1385, 1391, 1401, 1408, 1410, 1411, 1418, 1430, 1432, 1448, 1460, 1477, 1480, 1492, 1493, 1501, 1502, 1504, 1508, 1512, 1516, 1520, 1521, 1527, 2973, 2981, 3014, 3023, 3029, 3030, 3034, 3049, 3051, 3054, 3057, 3059, 3060, 3069, 3073, 3096, 3102, 3108, 3110, 3110, 3115, 3118, 3123, 3136, 3143, 3528, 3650
Zero-point energy: 264.9 kcal/mol
Entropy at 298.15 K (vibrations below 60 cm^-1 counted as 60): 618.1 J/(mol K)
Rotational constants (GHz): 0.538, 0.166, 0.156

## CC(C)CS(=O)(=O)[C@@H]1COCO[C@H]2NCCC[C@]2(CO)C1, C14H27NO5S

48
CC(C)CS(=O)(=O)[C@@H]1COCO[C@H]2NCCC[C@]2(CO)C1
C 0.506 1.857 1.533
O 2.305 -2.562 -1.582
H 1.085 1.606 2.437
H 3.063 -1.494 0.983
O 1.405 2.008 0.449
C -1.281 0.986 0.008
H -0.406 2.897 3.807
C -0.472 0.705 1.281
H 0.453 -1.911 -4.995
H -2.631 1.918 3.738
H -0.120 -3.403 -4.252
H -1.688 -0.789 -4.355
H -0.514 -1.413 1.093
C 2.737 1.731 0.803
H -1.090 -2.013 -0.985
H 0.451 3.861 1.720
C -1.397 0.647 2.508
C -1.696 -1.323 -3.404
N -0.219 3.103 1.694
H -2.135 -0.147 2.376
C -0.328 -2.427 -1.648
H 0.277 -0.737 -2.827
H 3.310 1.844 -0.119
C -1.023 3.083 2.914
C 0.255 -0.645 1.176
C 2.724 -0.608 0.449
O 2.906 0.465 1.358
H 3.087 2.427 1.568
H -0.547 -3.486 -1.798
H -2.995 0.110 0.336
H -0.626 1.003 -0.861
O 1.013 -3.391 0.365
H -2.281 -2.235 -3.541
H -1.747 1.967 0.070
C 1.257 -0.795 0.022
C -0.273 -1.671 -2.978
C 0.429 -2.477 -4.064
H -0.792 0.355 3.372
H 1.447 -2.731 -3.782
C -2.069 1.985 2.806
H 1.031 -0.118 -0.799
H 3.353 -0.470 -0.431
H -2.778 2.247 2.019
S 1.175 -2.439 -0.699
H -1.495 4.057 3.032
H -2.196 -0.707 -2.658
H 0.779 -0.844 2.113
O -2.251 -0.028 -0.252

Frequencies (harmonic, cm-1): 32, 38, 54, 85, 95, 114, 123, 152, 161, 178, 198, 202, 230, 237, 251, 254, 269, 273, 286, 310, 319, 322, 327, 354, 375, 409, 417, 424, 434, 452, 464, 490, 527, 534, 559, 598, 626, 657, 753, 775, 801, 807, 850, 858, 877, 894, 899, 917, 935, 937, 940, 973, 980, 986, 1008, 1030, 1039, 1058, 1080, 1095, 1098, 1105, 1109, 1127, 1147, 1158, 1164, 1169, 1174, 1184, 1207, 1209, 1214, 1244, 1249, 1253, 1256, 1288, 1294, 1302, 1325, 1342, 1345, 1354, 1356, 1362, 1372, 1378, 1385, 1386, 1398, 1408, 1410, 1413, 1422, 1426, 1430, 1444, 1452, 1481, 1485, 1491, 1499, 1499, 1503, 1504, 1512, 1514, 1521, 1527, 1533, 2938, 2939, 3018, 3022, 3029, 3030, 3033, 3042, 3049, 3054, 3055, 3068, 3082, 3091, 3091, 3094, 3099, 3099, 3105, 3105, 3109, 3123, 3128, 3129, 3149, 3525, 3850
Zero-point energy: 264.2 kcal/mol
Entropy at 298.15 K (vibrations below 60 cm^-1 counted as 60): 621.2 J/(mol K)
Rotational constants (GHz): 0.443, 0.211, 0.176

## C[S@@](=O)[C@H]1CCC=C[C@@H]1CC#N, C9H13NOS

25
C[S@@](=O)[C@H]1CCC=C[C@@H]1CC#N
H -0.915 1.896 1.162
H -1.015 -0.327 -0.024
H 1.766 -2.261 -1.420
N -1.213 -2.020 -2.425
C 1.442 0.411 -1.512
H -2.323 -1.108 1.783
H -2.079 0.540 2.457
H 1.105 2.122 -2.658
C -0.274 -1.999 -1.751
H 2.195 0.040 -2.198
H 0.730 -2.598 -0.023
S -0.021 -0.655 2.137
C -0.093 1.548 0.537
C -0.090 0.025 0.444
H -1.191 2.003 -1.268
H 1.984 -0.545 0.315
C -1.773 -0.503 2.500
H -0.054 3.244 -0.789
C -0.192 2.164 -0.853
H -1.915 -0.890 3.506
C 1.115 -0.491 -0.351
O 0.247 -2.115 2.054
H 0.836 1.874 1.010
C 0.889 -1.927 -0.866
C 0.839 1.572 -1.765

Frequencies (harmonic, cm-1): 40, 51, 77, 110, 176, 194, 207, 254, 272, 296, 342, 348, 375, 390, 435, 465, 509, 638, 698, 707, 716, 800, 830, 889, 897, 939, 953, 956, 980, 989, 1013, 1056, 1065, 1098, 1103, 1118, 1183, 1205, 1217, 1252, 1274, 1291, 1323, 1337, 1359, 1377, 1382, 1398, 1430, 1454, 1474, 1482, 1486, 1498, 1709, 2292, 3009, 3030, 3035, 3043, 3048, 3066, 3077, 3092, 3125, 3151, 3156, 3161, 3180
Zero-point energy: 129.5 kcal/mol
Entropy at 298.15 K (vibrations below 60 cm^-1 counted as 60): 460.8 J/(mol K)
Rotational constants (GHz): 1.030, 0.726, 0.546

## C1=CC(C2CC2)C=C1, C8H10

18
C1=CC(C2CC2)C=C1
C 0.859 2.295 0.651
C -0.402 -0.601 -0.763
H -1.858 -2.243 -1.130
H -0.982 0.083 -1.370
H -0.825 2.770 2.088
H -1.496 0.238 1.835
C 0.278 -1.727 -1.482
C 0.283 0.047 0.417
C -0.935 -1.997 -0.630
C -0.666 0.737 1.358
C 1.221 1.158 0.030
H 1.237 -2.052 -1.105
H 0.167 -1.791 -2.554
C -0.322 2.031 1.483
H 0.837 -0.732 0.957
H 1.344 3.254 0.558
H 2.041 1.029 -0.658
H -0.781 -2.499 0.314

Frequencies (harmonic, cm-1): 88, 123, 176, 307, 414, 491, 562, 702, 723, 780, 814, 832, 834, 879, 914, 943, 946, 951, 994, 1020, 1049, 1053, 1074, 1108, 1113, 1139, 1176, 1201, 1221, 1250, 1260, 1325, 1402, 1417, 1474, 1517, 1554, 1625, 3001, 3142, 3146, 3162, 3206, 3213, 3228, 3228, 3236, 3241
Zero-point energy: 97.6 kcal/mol
Entropy at 298.15 K (vibrations below 60 cm^-1 counted as 60): 348.7 J/(mol K)
Rotational constants (GHz): 5.425, 1.422, 1.200